**Geometry (computed, isolated molecules, Å, at the energy minimum)**

22
C6H10N2O4
C -0.004 0.287 -1.945
C -0.158 0.706 0.346
O 0.446 0.196 -3.046
O -1.245 -2.393 -1.866
H 0.713 -1.723 1.074
H 0.922 2.341 2.027
H -2.121 0.649 -1.824
H -1.013 -1.278 0.231
C 1.368 -0.898 1.337
O -2.657 -1.268 -3.075
N -1.811 -1.366 -2.205
H 2.161 -0.829 0.586
C -1.293 -0.255 -0.000
C 1.501 1.429 1.898
H 1.940 1.164 2.857
C -1.414 -0.110 -1.500
H -0.536 1.715 0.507
H 1.818 -1.124 2.301
H -2.201 -0.000 0.538
H 2.309 1.620 1.184
N 0.623 0.349 1.464
O 0.653 0.785 -0.889
SMILES: CN(C)[C@@H]1C[C@H]([N+](=O)[O-])C(=O)O1